# Computed heats of reaction (gas phase, 298.15 K, ±0.4 to 0.9 kcal/mol)

reaction	type	reaction enthalpy (kcal/mol)	ΔG (kcal/mol)
CC(=O)C1COOO1 + chlorine (ClCl) ⇌ CC(=O)C1(Cl)COOO1 + hydrogen chloride (Cl)	chlorination of a saturated carbon	-29.6	-29.0
CC(=O)C1COOO1 + hydrogen cyanide (C#N) ⇌ CC(O)(C#N)C1COOO1	addition of hydrogen cyanide to the carbonyl group	-9.9	1.6
CP(C)C(=O)C1CO1 + methylamine (CN) ⇌ CN=C(C1CO1)P(C)C + water (O)	imine formation with methylamine	-1.1	0.2
CP(C)C(=O)C1CO1 + chlorine (ClCl) ⇌ CP(C)C(=O)C1(Cl)CO1 + hydrogen chloride (Cl)	chlorination of a saturated carbon	-27.7	-27.2
CCC(CN(C)C)C(=O)OC + methane (C) ⇌ propane (CCC) + COC(=O)CCN(C)C	exchange of groups with methane	4.3	2.5
CCC(CN(C)C)C(=O)OC + chlorine (ClCl) ⇌ COC(=O)C(CCCl)CN(C)C + hydrogen chloride (Cl)	chlorination of a saturated carbon	-28.4	-27.2
O=S(=O)(CBr)NCBr + chlorine (ClCl) ⇌ O=S(=O)(CBr)NC(Cl)Br + hydrogen chloride (Cl)	chlorination of a saturated carbon	-23.7	-22.8
O=S(=O)(CBr)NCBr + hydrogen chloride (Cl) ⇌ O=S(=O)(CBr)NCCl + hydrogen bromide (Br)	exchange of bromine for chlorine	1.9	1.8
C=CC(C=O)B(O)O + hydrogen peroxide (OO) ⇌ C=CC(B(O)O)C(=O)O + water (O)	oxidation of the C(=O)-H group with hydrogen peroxide	-88.0	-86.2
C=CC(C=O)B(O)O + water (O) ⇌ C=CC(B(O)O)C(O)O	hydration of the carbonyl group	-7.9	4.1
O=C(CC(F)(F)F)Nc1cccc(F)c1 + water (O) ⇌ Nc1cccc(F)c1 + O=C(O)CC(F)(F)F	hydrolysis of the C(=O)-N bond	2.8	0.7
O=C(CC(F)(F)F)Nc1cccc(F)c1 + chlorine (ClCl) ⇌ O=C(CC(F)(F)F)Nc1cccc(F)c1Cl + hydrogen chloride (Cl)	chlorination of the aromatic ring	-27.1	-26.3
CSC1CC1C(C)(C)C + hydrogen peroxide (OO) ⇌ CS(=O)C1CC1C(C)(C)C + water (O)	oxidation of the sulfur atom with hydrogen peroxide	-53.4	-51.6
CSC1CC1C(C)(C)C + hydrogen ([H][H]) ⇌ CSC(C)CC(C)(C)C	opening of the three-membered ring with hydrogen	-33.3	-25.0
CN=C(CC1CO1)C1CCC1 + chlorine (ClCl) ⇌ ClCN=C(CC1CO1)C1CCC1 + hydrogen chloride (Cl)	chlorination of a saturated carbon	-29.2	-29.2
CN=C(CC1CO1)C1CCC1 + hydrogen ([H][H]) ⇌ CCC(C)C(CC1CO1)=NC	opening of the four-membered ring with hydrogen	-34.2	-27.4
[C-]#[N+]CBr + ammonia (N) ⇌ [C-]#[N+]CN + hydrogen bromide (Br)	exchange of bromine for amino	-3.0	-2.3
[C-]#[N+]CBr ⇌ N#CCBr	rearrangement of the isocyanide to the nitrile	-22.7	-22.5
NCCC(N)=O + methane (C) ⇌ CCC(N)=O + methylamine (CN)	exchange of groups with methane	6.8	3.6
NCCC(N)=O + methane (C) ⇌ CCCN + formamide (NC=O)	exchange of groups with methane	11.0	8.2
O=C1OCC1OC(F)(F)F + chlorine (ClCl) ⇌ O=C1OC(Cl)C1OC(F)(F)F + hydrogen chloride (Cl)	chlorination of a saturated carbon	-28.4	-27.8
O=C1OCC1OC(F)(F)F + chlorine (ClCl) ⇌ O=C1OCC1(Cl)OC(F)(F)F + hydrogen chloride (Cl)	chlorination of a saturated carbon	-24.7	-23.7